# Calculated tautomeric equilibria (isolated molecules, 298.15 K, ±3 kJ/mol)

tautomer A                         tautomer B                         ΔH (A to B) (kJ/mol)  ΔG (A to B) (kJ/mol)  B at equilibrium (%)
COC(=O)c1nc2ccc(C(C)=O)cc2[nH]1    COC(=O)c1nc2cc(C(C)=O)ccc2[nH]1    -1.5                  -2.0                  69
COC(=O)c1nc2ccc(C(C)=O)cc2[nH]1    C=C(O)C1C=CC2=NC(C(=O)OC)=NC2=C1   219.8                 219.4                 <1
COC(=O)c1nc2ccc(C(C)=O)cc2[nH]1    COC(=O)C1N=c2ccc(C(C)=O)cc2=N1     148.0                 146.4                 <1
COC(=O)c1nc2ccc(C(C)=O)cc2[nH]1    C=C(O)c1ccc2[nH]c(C(=O)OC)nc2c1    53.9                  54.7                  <1
COC(=O)c1nc2ccc(C(C)C)cc2[nH]1     COC(=O)C1N=c2ccc(C(C)C)cc2=N1      139.7                 138.2                 <1
COC(=O)c1nc2ccc(C(C)C)cc2[nH]1     COC(O)=C1N=c2ccc(C(C)C)cc2=N1      116.9                 119.3                 <1
COC(=O)c1nc2ccc(C(C)C)cc2[nH]1     COC(=O)c1nc2cc(C(C)C)ccc2[nH]1     0.8                   0.5                   45
COC(=O)c1nc2ccc(C(F)(F)F)cc2[nH]1  COC(O)=C1N=c2ccc(C(F)(F)F)cc2=N1   114.3                 116.5                 <1
COC(=O)c1nc2ccc(C(F)(F)F)cc2[nH]1  COC(=O)C1N=c2ccc(C(F)(F)F)cc2=N1   150.6                 149.3                 <1
COC(=O)c1nc2ccc(C(F)(F)F)cc2[nH]1  COC(=O)c1nc2cc(C(F)(F)F)ccc2[nH]1  -0.7                  -1.2                  61